Computed geometry (gas phase, Å, at the energy minimum)

O=C(Nc1ccnnc1C(F)(F)F)c1ccccc1, C12H8F3N3O:

Rotational constants (GHz): 0.709, 0.231, 0.182

27
O=C(Nc1ccnnc1C(F)(F)F)c1ccccc1
H -0.2329 1.6953 -5.1879
H -1.9235 1.8463 -3.3896
C 1.2093 -1.1098 3.9678
F -2.6596 0.2839 1.5143
C -2.3825 -0.9640 1.9432
C -0.9333 1.4724 -3.1737
C -0.6124 1.0793 -1.8796
H 2.6216 0.2034 -2.3529
C 1.3103 -0.6938 2.6451
N 0.0789 -1.4552 4.5775
C 0.1372 -0.6344 1.9095
O 2.2528 0.1991 0.1322
N -1.0479 -1.3943 3.8758
C 1.0930 0.1844 -0.2245
C 0.0202 1.3928 -4.1819
C 1.6294 0.5511 -2.6011
C -1.0288 -1.0051 2.6133
H 2.0452 0.8761 -4.6763
H -0.8420 -0.3121 0.1397
F -2.3899 -1.7408 0.8399
H 2.2568 -0.4312 2.2072
H -1.3589 1.1801 -1.1021
C 0.6699 0.6106 -1.5910
F -3.3653 -1.3542 2.7200
H 2.0942 -1.1741 4.5852
N 0.0558 -0.2393 0.5841
C 1.3023 0.9333 -3.8941

O=C(Nc1ccnnn1)[C@H]1CCc2nc[nH]c21, C10H10N6O:

Rotational constants (GHz): 0.922, 0.294, 0.260

27
O=C(Nc1ccnnn1)[C@H]1CCc2nc[nH]c21
N -0.0022 -3.3463 3.5107
O -2.1680 -1.0923 -0.6418
H 1.6430 -0.3811 -2.9701
C -0.2416 -1.6601 1.4336
C -1.2885 -2.5437 1.6586
N -0.1865 -0.7157 0.4256
C 1.1549 2.0033 -0.9568
C 0.1342 2.6940 -0.1118
H 0.1413 3.7766 -0.2209
N 0.9523 -2.4806 3.2265
H 3.7490 0.8889 -2.3899
C -1.1814 2.0772 -0.6663
C -1.0974 -3.3738 2.7416
H 0.2741 2.4718 0.9478
H -1.4465 0.6190 -2.3026
C 2.7768 1.1200 -1.9899
N 1.6670 0.3925 -2.3319
H -1.8395 -4.1049 3.0287
N 0.8482 -1.6468 2.2133
N 2.5101 2.0986 -1.1522
H -1.6131 2.7558 -1.3990
H 0.6561 -0.1566 0.4215
C -0.8275 0.7406 -1.4162
C -1.1385 -0.4588 -0.5324
H -2.1659 -2.5663 1.0364
C 0.6182 0.9801 -1.6696
H -1.9287 1.9084 0.1070